Computed positions (Å) and forces (eV/Å, ±0.009), a distorted molecule. Atoms in the order of the SMILES, hydrogens last

# COCC[C@@H](Br)CCl

Energy above the relaxed shape: 3.017 eV

| atom | x (Å) | y (Å) | z (Å) | Fx (eV/Å) | Fy (eV/Å) | Fz (eV/Å) |
| --- | --- | --- | --- | --- | --- | --- |
| C1 | 0.500 | -1.864 | -2.288 | 1.896 | 0.540 | 8.781 |
| O2 | 0.050 | -0.828 | -1.348 | -0.957 | -0.271 | -1.142 |
| C3 | 1.007 | -0.257 | -0.514 | 5.629 | -3.865 | -5.240 |
| C4 | 0.469 | 0.782 | 0.145 | -2.181 | 5.198 | 8.490 |
| C5 | -0.801 | 0.407 | 1.172 | 2.448 | -2.362 | -3.774 |
| Br6 | -0.183 | -0.958 | 2.419 | -0.148 | 0.404 | 0.362 |
| C7 | -1.525 | 1.505 | 1.799 | 4.061 | 1.479 | 2.416 |
| Cl8 | -2.161 | 2.686 | 0.693 | -0.150 | 0.201 | -0.158 |
| H9 | -0.274 | -2.295 | -2.680 | -4.265 | -1.637 | -3.113 |
| H10 | 1.319 | -1.532 | -2.742 | 2.849 | 1.222 | -2.805 |
| H11 | 0.837 | -2.615 | -1.506 | 0.222 | 0.062 | -1.284 |
| H12 | 1.541 | -0.925 | 0.166 | -0.432 | -0.701 | -0.021 |
| H13 | 1.998 | 0.121 | -1.221 | -2.427 | -0.613 | 1.556 |
| H14 | 1.211 | 1.272 | 0.915 | -0.959 | -0.721 | -1.765 |
| H15 | -0.003 | 1.523 | -0.392 | -0.501 | 1.644 | -1.680 |
| H16 | -1.311 | -0.205 | 0.445 | -1.196 | -0.026 | 0.228 |
| H17 | -0.643 | 1.937 | 2.528 | -2.268 | -0.132 | -1.647 |
| H18 | -2.228 | 1.145 | 2.475 | -1.623 | -0.420 | 0.797 |